## Conformers of N[C@H]1CCS[C@H]([C@H](NC2CCCCC2)C(=O)Oc2cn[nH]c2)C1 (calculated, gas phase, atoms numbered as in the SMILES, hydrogens last, from a machine-learned potential, ±0.4 kJ/mol)

conformer: shape, ΔE (kJ/mol)
1: H24-N1-C2-C3 178°; S5-C6-C7-N8 170°; C6-C7-N8-C9 180°; C7-N8-C9-C10 -69°; C6-C7-C15-O16 -122°; N1 on C2 equatorial; C7 on C6 axial; N8 on C9 equatorial, 0.0
2: H24-N1-C2-C3 177°; S5-C6-C7-N8 49°; C6-C7-N8-C9 179°; C7-N8-C9-C10 169°; C6-C7-C15-O16 -99°; N1 on C2 equatorial; C7 on C6 axial; N8 on C9 equatorial, 9.8
3: H24-N1-C2-C3 176°; S5-C6-C7-N8 57°; C6-C7-N8-C9 51°; C7-N8-C9-C10 -175°; C6-C7-C15-O16 -88°; N1 on C2 axial; C7 on C6 equatorial; N8 on C9 equatorial, 13.0
4: H24-N1-C2-C3 -68°; S5-C6-C7-N8 -66°; C6-C7-N8-C9 164°; C7-N8-C9-C10 -73°; C6-C7-C15-O16 -69°; N1 on C2 axial; C7 on C6 equatorial; N8 on C9 equatorial, 19.2
5: H24-N1-C2-C3 176°; S5-C6-C7-N8 50°; C6-C7-N8-C9 145°; C7-N8-C9-C10 59°; C6-C7-C15-O16 -93°; N1 on C2 axial; C7 on C6 equatorial; N8 on C9 equatorial, 21.9